Bonds broken and formed, calculated (isolated molecules, 298.15 K, bond dissociation enthalpies in kcal/mol, from a machine-learned potential, ±0.5 kcal/mol):

COC(=S)CCN + chlorine, ClCl -> hydrogen chloride, Cl + COC(=S)C(Cl)CN; broken H-C in COC(=S)CCN 88.7, Cl-Cl in chlorine, ClCl 57.8; formed H-Cl in hydrogen chloride, Cl 103.0, C-Cl in COC(=S)C(Cl)CN 71.2; ΔH 146.5 - 174.2 = -27.7 kcal/mol

COC(=S)CCl + hydrogen sulfide, S -> COC(=S)C(S)Cl + hydrogen, [H][H]; broken C-H in COC(=S)CCl 85.1, S-H in hydrogen sulfide, S 90.9; formed C-S in COC(=S)C(S)Cl 57.5, H-H in hydrogen, [H][H] 104.1; ΔH 176.0 - 161.6 = 14.4 kcal/mol

COC(=S)Cc1ccc(Cl)cc1 + ammonia, N -> Nc1ccc(Cl)cc1 + COC(C)=S; broken C-C in COC(=S)Cc1ccc(Cl)cc1 92.8, N-H in ammonia, N 107.2; formed C-N in Nc1ccc(Cl)cc1 104.5, C-H in COC(C)=S 91.6; ΔH 200.0 - 196.1 = 3.9 kcal/mol

COC(=S)Cc1ccc(OC)cc1 + hydrogen fluoride, F -> COc1ccc(F)cc1 + COC(C)=S; broken C-C in COC(=S)Cc1ccc(OC)cc1 93.1, F-H in hydrogen fluoride, F 136.3; formed C-F in COc1ccc(F)cc1 126.5, C-H in COC(C)=S 91.6; ΔH 229.4 - 218.1 = 11.3 kcal/mol